## Calculated electron affinities of radicals (isolated molecules, 298.15 K, ±1.8 kJ/mol)

radical	anion	electron affinity (kJ/mol)
[C]#CCN=[N+]=[N-]	[C-]#CCN=[N+]=[N-]	327.8